**Computed deprotonation enthalpies (gas phase, 298.15 K, from a machine-learned potential, ±2 kJ/mol)**

N#CCCOS(=O)(=O)O

ion formed,atom,deprotonation enthalpy (kJ/mol)
N#CCCOS(=O)(=O)[O-],O,1270

N#CCOS(=O)(=O)O

ion formed,atom,deprotonation enthalpy (kJ/mol)
N#CCOS(=O)(=O)[O-],O,1257
N#C[CH-]OS(=O)(=O)O,C,1445

N#Cc1ccc(COS(=O)(=O)O)cc1

ion formed,atom,deprotonation enthalpy (kJ/mol)
N#Cc1ccc(COS(=O)(=O)[O-])cc1,O,1268

NCOS(=O)(=O)O

ion formed,atom,deprotonation enthalpy (kJ/mol)
NCOS(=O)(=O)[O-],O,1314

O=C(O)CCOS(=O)(=O)O

ion formed,atom,deprotonation enthalpy (kJ/mol)
O=C(O)CCOS(=O)(=O)[O-],O,1269

O=CCOS(=O)(=O)O

ion formed,atom,deprotonation enthalpy (kJ/mol)
O=CCOS(=O)(=O)[O-],O,1286

O=S(=O)(O)OCBr

ion formed,atom,deprotonation enthalpy (kJ/mol)
O=S(=O)([O-])OCBr,O,1268

O=S(=O)(O)OCC(F)(F)F

ion formed,atom,deprotonation enthalpy (kJ/mol)
O=S(=O)([O-])OCC(F)(F)F,O,1266